A molecule relaxed and distorted, calculated positions (Å). Atoms in the order of the SMILES, hydrogens last

**C=Cc1ccnc(Oc2ccccc2)n1**

138.8 kcal/mol higher:
atom	x (Å)	y (Å)	z (Å)
C1	-0.003	0.653	2.950
C2	-0.366	1.844	2.345
C3	-0.516	1.983	1.046
C4	-0.940	3.326	0.412
C5	-0.953	3.450	-0.935
N6	-0.823	2.310	-1.873
C7	-0.374	1.230	-1.239
O8	-0.137	0.121	-2.031
C9	0.218	-1.071	-1.233
C10	1.527	-1.292	-1.350
C11	1.808	-2.591	-0.634
C12	0.888	-3.544	-0.304
C13	-0.427	-3.123	-0.763
C14	-0.842	-1.877	-1.002
N15	-0.173	0.999	0.200
H16	0.208	-0.208	2.097
H17	0.066	0.608	4.026
H18	-0.487	2.814	2.925
H19	-0.969	4.097	0.974
H20	-1.230	4.134	-1.399
H21	2.398	-0.670	-1.627
H22	2.832	-2.934	-0.561
H23	1.190	-4.543	0.030
H24	-1.296	-3.944	-0.397
H25	-1.820	-1.842	-1.300

Relaxed:
atom	x (Å)	y (Å)	z (Å)
C1	0.022	0.691	2.919
C2	-0.309	1.859	2.365
C3	-0.459	2.047	0.918
C4	-0.811	3.279	0.382
C5	-0.925	3.355	-1.001
N6	-0.713	2.318	-1.804
C7	-0.382	1.189	-1.174
O8	-0.174	0.154	-2.012
C9	0.175	-1.067	-1.443
C10	1.514	-1.374	-1.274
C11	1.861	-2.621	-0.764
C12	0.872	-3.542	-0.434
C13	-0.469	-3.217	-0.619
C14	-0.824	-1.973	-1.128
N15	-0.242	0.988	0.122
H16	0.195	-0.178	2.300
H17	0.120	0.594	3.990
H18	-0.486	2.733	2.980
H19	-0.988	4.138	1.012
H20	-1.194	4.284	-1.486
H21	2.265	-0.642	-1.535
H22	2.902	-2.871	-0.628
H23	1.145	-4.510	-0.040
H24	-1.239	-3.932	-0.368
H25	-1.858	-1.699	-1.279